**Computed geometry of CC(=O)CC(=O)/C=C/F, C6H7FO2 (gas phase, Å, at the energy minimum)**

Rotational constants (GHz): 2.224, 1.126, 0.824

16
CC(=O)CC(=O)/C=C/F
C 0.27 0.87 0.58
H -2.40 0.77 1.70
H 1.31 -0.12 -2.65
H 1.25 0.75 1.04
C -0.64 -0.24 1.10
H -2.36 0.39 -0.00
O -0.17 -1.26 1.56
C 0.34 0.81 -0.94
C 1.24 -0.16 -1.57
C -2.12 0.00 0.99
C 1.91 -1.09 -0.89
O -0.36 1.54 -1.61
H -2.66 -0.91 1.19
F 2.69 -1.96 -1.51
H -0.15 1.84 0.83
H 1.87 -1.24 0.18